## Conformers (computed, isolated molecules, atoms numbered as in the SMILES, hydrogens last, machine-learned potential, ±0.4 kJ/mol)

### F[C@H]1CN[C@H](C(F)(F)F)[C@@H]2CC[C@@H]21

conformer: shape | ΔE (kJ/mol)
1: N4-C5-C6-F7 -57°; F1 on C2 equatorial; C6 on C5 equatorial; C11 on C10 axial; C12 on C13 axial | 0.0
2: N4-C5-C6-F7 -180° | 6.9
3: N4-C5-C6-F7 -61° | 12.7
4: N4-C5-C6-F7 166° | 17.1
5: N4-C5-C6-F7 178° | 26.1

### F[C@H]1CN[C@@H](C(F)(F)F)[C@H]2CC[C@H]21

1: N4-C5-C6-F7 -63° | 0.0
2: N4-C5-C6-F7 -58° | 5.3
3: N4-C5-C6-F7 58° | 19.5
4: N4-C5-C6-F7 -52° | 26.7

### F[C@H]1CN[C@@H](Cl)[C@H](CC[C@H]2C[C@H]3SCCC[C@H]3CS2)C1

1: C5-C7-C8-C9 -178°; C7-C8-C9-C10 -54°; C8-C9-C10-C11 -177° | 0.0
2: C5-C7-C8-C9 63°; C7-C8-C9-C10 180°; C8-C9-C10-C11 179° | 2.3
3: C5-C7-C8-C9 -179°; C7-C8-C9-C10 -171°; C8-C9-C10-C11 77° | 2.7
4: C5-C7-C8-C9 -48°; C7-C8-C9-C10 -165°; C8-C9-C10-C11 -50° | 3.1
5: C5-C7-C8-C9 63°; C7-C8-C9-C10 62°; C8-C9-C10-C11 66° | 3.5

### F[C@H]1CNC[C@](F)(Br)[C@H]1OC(F)(F)F

1: C6-C9-O10-C11 -119°; C9-O10-C11-F12 60°; F1 on C2 equatorial; F7 on C6 equatorial; Br8 on C6 axial; O10 on C9 axial | 0.0
2: C6-C9-O10-C11 -139°; C9-O10-C11-F12 -179°; F1 on C2 axial; F7 on C6 axial; Br8 on C6 equatorial; O10 on C9 equatorial | 2.8
3: C6-C9-O10-C11 -119°; C9-O10-C11-F12 60°; F1 on C2 equatorial; F7 on C6 equatorial; Br8 on C6 axial; O10 on C9 axial | 6.5

### F[C@H]1CNC[C@@](F)(Br)[C@H]1OC(F)(F)F

1: C6-C9-O10-C11 -129°; C9-O10-C11-F12 61°; F1 on C2 equatorial; F7 on C6 axial; Br8 on C6 equatorial; O10 on C9 axial | 0.0
2: C6-C9-O10-C11 -129°; C9-O10-C11-F12 -178°; F1 on C2 axial; F7 on C6 equatorial; Br8 on C6 axial; O10 on C9 equatorial | 5.1
3: C6-C9-O10-C11 -130°; C9-O10-C11-F12 58°; F1 on C2 equatorial; F7 on C6 axial; Br8 on C6 equatorial; O10 on C9 axial | 8.1
4: C6-C9-O10-C11 -133°; C9-O10-C11-F12 -59°; F1 on C2 axial; F7 on C6 equatorial; Br8 on C6 axial; O10 on C9 equatorial | 18.9

### F[C@H]1CNC[C@@H]2C[C@@H]21

1: differs in other angles | 0.0
2: differs in other angles | 6.3
3: differs in other angles | 9.9
4: differs in other angles | 27.5